# Bond dissociation enthalpies (computed, isolated molecules, 298.15 K, some bonds left out, from a machine-learned potential, ±2 kJ/mol)

## CC(=O)C(CC#N)C(=O)O

bond: radicals formed | bond dissociation enthalpy (kJ/mol)
C-C: methyl radical, [CH3] + N#CCC([C]=O)C(=O)O | 366.0
C-C: acetyl radical, C[C]=O + N#CC[CH]C(=O)O | 320.0
C-C: CC(=O)[CH]C(=O)O + [CH2]C#N | 303.0
C-C: [CH2]C(C(C)=O)C(=O)O + [C]#N | 502.0
C-C: CC(=O)[CH]CC#N + O=[C]O | 346.6
C-O: CC(=O)C([C]=O)CC#N + hydroxyl radical, [OH] | 458.2
C-H: [CH2]C(=O)C(CC#N)C(=O)O + hydrogen atom, [H] | 403.9
C-H: CC(=O)[C](CC#N)C(=O)O + hydrogen atom, [H] | 383.2
C-H: CC(=O)C([CH]C#N)C(=O)O + hydrogen atom, [H] | 396.7
O-H: CC(=O)C(CC#N)C([O])=O + hydrogen atom, [H] | 467.0

## CC(=O)CC(C)C(=O)O

C-C: methyl radical, [CH3] + CC(C[C]=O)C(=O)O | 359.2
C-C: acetyl radical, C[C]=O + [CH2]C(C)C(=O)O | 357.3
C-C: [CH2]C(C)=O + C[CH]C(=O)O | 325.1
C-C: CC(=O)C[CH]C(=O)O + methyl radical, [CH3] | 353.2
C-C: C[CH]CC(C)=O + O=[C]O | 386.9
C-O: CC(=O)CC(C)[C]=O + hydroxyl radical, [OH] | 460.3
C-H: [CH2]C(=O)CC(C)C(=O)O + hydrogen atom, [H] | 404.3
C-H: CC(=O)[CH]C(C)C(=O)O + hydrogen atom, [H] | 388.2
C-H: C[C](CC(C)=O)C(=O)O + hydrogen atom, [H] | 382.8
C-H: [CH2]C(CC(C)=O)C(=O)O + hydrogen atom, [H] | 427.3
O-H: CC(=O)CC(C)C([O])=O + hydrogen atom, [H] | 460.4

## CC(=O)CC(CBr)C(=O)O

C-C: methyl radical, [CH3] + O=[C]CC(CBr)C(=O)O | 361.2
C-C: acetyl radical, C[C]=O + [CH2]C(CBr)C(=O)O | 359.2
C-C: [CH2]C(C)=O + O=C(O)[CH]CBr | 327.4
C-C: CC(=O)C[CH]C(=O)O + [CH2]Br | 350.6
C-Br: [CH2]C(CC(C)=O)C(=O)O + bromine atom, [Br] | 297.3
C-C: CC(=O)C[CH]CBr + O=[C]O | 374.0
C-O: CC(=O)CC([C]=O)CBr + hydroxyl radical, [OH] | 458.9
C-H: [CH2]C(=O)CC(CBr)C(=O)O + hydrogen atom, [H] | 403.7
C-H: CC(=O)[CH]C(CBr)C(=O)O + hydrogen atom, [H] | 388.3
C-H: CC(=O)C[C](CBr)C(=O)O + hydrogen atom, [H] | 379.6
C-H: CC(=O)CC([CH]Br)C(=O)O + hydrogen atom, [H] | 416.0
O-H: CC(=O)CC(CBr)C([O])=O + hydrogen atom, [H] | 461.3

## CC(=O)CC(CCC#N)C(=O)O

C-C: methyl radical, [CH3] + N#CCCC(C[C]=O)C(=O)O | 360.8
C-C: acetyl radical, C[C]=O + [CH2]C(CCC#N)C(=O)O | 354.8
C-C: [CH2]C(C)=O + N#CCC[CH]C(=O)O | 326.6
C-C: CC(=O)C[CH]C(=O)O + [CH2]CC#N | 352.4
C-C: [CH2]C(CC(C)=O)C(=O)O + [CH2]C#N | 346.3
C-C: [CH2]CC(CC(C)=O)C(=O)O + [C]#N | 502.3
C-C: CC(=O)C[CH]CCC#N + O=[C]O | 377.5
C-O: CC(=O)CC([C]=O)CCC#N + hydroxyl radical, [OH] | 454.2
C-H: [CH2]C(=O)CC(CCC#N)C(=O)O + hydrogen atom, [H] | 404.0
C-H: CC(=O)[CH]C(CCC#N)C(=O)O + hydrogen atom, [H] | 382.7
C-H: CC(=O)C[C](CCC#N)C(=O)O + hydrogen atom, [H] | 381.6
C-H: CC(=O)CC([CH]CC#N)C(=O)O + hydrogen atom, [H] | 419.3
C-H: CC(=O)CC(C[CH]C#N)C(=O)O + hydrogen atom, [H] | 387.9
O-H: CC(=O)CC(CCC#N)C([O])=O + hydrogen atom, [H] | 459.2

## CC(=O)CCC(C(=O)O)N(C)C

C-C: methyl radical, [CH3] + CN(C)C(CC[C]=O)C(=O)O | 356.9
C-C: acetyl radical, C[C]=O + [CH2]CC(C(=O)O)N(C)C | 350.2
C-C: [CH2]C(C)=O + [CH2]C(C(=O)O)N(C)C | 352.5
C-C: [CH2]CC(C)=O + CN(C)[CH]C(=O)O | 294.8
C-C: CC(=O)CC[CH]N(C)C + O=[C]O | 348.9
C-O: CC(=O)CCC([C]=O)N(C)C + hydroxyl radical, [OH] | 446.5
C-N: CC(=O)CC[CH]C(=O)O + C[N]C | 298.6
C-N: C[N]C(CCC(C)=O)C(=O)O + methyl radical, [CH3] | 332.2
C-H: [CH2]C(=O)CCC(C(=O)O)N(C)C + hydrogen atom, [H] | 404.7
C-H: CC(=O)[CH]CC(C(=O)O)N(C)C + hydrogen atom, [H] | 389.0
C-H: CC(=O)C[CH]C(C(=O)O)N(C)C + hydrogen atom, [H] | 410.3
C-H: CC(=O)CC[C](C(=O)O)N(C)C + hydrogen atom, [H] | 346.5
C-H: [CH2]N(C)C(CCC(C)=O)C(=O)O + hydrogen atom, [H] | 387.9

## CC(=O)CCC(C(=O)O)c1ccc(C#N)cc1

C-C: methyl radical, [CH3] + N#Cc1ccc(C(CC[C]=O)C(=O)O)cc1 | 357.9
C-C: acetyl radical, C[C]=O + [CH2]CC(C(=O)O)c1ccc(C#N)cc1 | 356.1
C-C: [CH2]C(C)=O + [CH2]C(C(=O)O)c1ccc(C#N)cc1 | 362.0
C-C: [CH2]CC(C)=O + N#Cc1ccc([CH]C(=O)O)cc1 | 313.1
C-C: CC(=O)CC[CH]c1ccc(C#N)cc1 + O=[C]O | 333.7
C-O: CC(=O)CCC([C]=O)c1ccc(C#N)cc1 + hydroxyl radical, [OH] | 459.4
C-C: CC(=O)CC[CH]C(=O)O + N#Cc1cc[c]cc1 | 402.8
C-C: CC(=O)CCC(C(=O)O)c1cc[c]cc1 + [C]#N | 559.7
C-H: [CH2]C(=O)CCC(C(=O)O)c1ccc(C#N)cc1 + hydrogen atom, [H] | 403.7
C-H: CC(=O)[CH]CC(C(=O)O)c1ccc(C#N)cc1 + hydrogen atom, [H] | 387.1
C-H: CC(=O)C[CH]C(C(=O)O)c1ccc(C#N)cc1 + hydrogen atom, [H] | 418.4
C-H: CC(=O)CC[C](C(=O)O)c1ccc(C#N)cc1 + hydrogen atom, [H] | 360.5
O-H: CC(=O)CCC(C([O])=O)c1ccc(C#N)cc1 + hydrogen atom, [H] | 461.0
C-H: CC(=O)CCC(C(=O)O)c1[c]cc(C#N)cc1 + hydrogen atom, [H] | 475.9
C-H: CC(=O)CCC(C(=O)O)c1c[c]c(C#N)cc1 + hydrogen atom, [H] | 478.9

## CC(=O)CCC(CN)C(=O)O

C-C: methyl radical, [CH3] + NCC(CC[C]=O)C(=O)O | 360.9
C-C: acetyl radical, C[C]=O + [CH2]CC(CN)C(=O)O | 358.4
C-C: [CH2]C(C)=O + [CH2]C(CN)C(=O)O | 361.1
C-C: [CH2]CC(C)=O + NC[CH]C(=O)O | 360.2
C-C: CC(=O)CC[CH]C(=O)O + [CH2]N | 326.8
C-N: [CH2]C(CCC(C)=O)C(=O)O + amino radical, [NH2] | 372.2
C-C: CC(=O)CC[CH]CN + O=[C]O | 395.8
C-O: CC(=O)CCC([C]=O)CN + hydroxyl radical, [OH] | 468.3
C-H: [CH2]C(=O)CCC(CN)C(=O)O + hydrogen atom, [H] | 407.3
C-H: CC(=O)[CH]CC(CN)C(=O)O + hydrogen atom, [H] | 379.1
C-H: CC(=O)C[CH]C(CN)C(=O)O + hydrogen atom, [H] | 415.0
C-H: CC(=O)CC[C](CN)C(=O)O + hydrogen atom, [H] | 384.0
C-H: CC(=O)CCC([CH]N)C(=O)O + hydrogen atom, [H] | 396.5
N-H: CC(=O)CCC(C[NH])C(=O)O + hydrogen atom, [H] | 429.2
O-H: CC(=O)CCC(CN)C([O])=O + hydrogen atom, [H] | 466.4

## CC(=O)NC(C)C(=O)O

C-C: methyl radical, [CH3] + CC(N[C]=O)C(=O)O | 372.3
C-N: acetyl radical, C[C]=O + CC([NH])C(=O)O | 408.4
C-N: CC([NH])=O + C[CH]C(=O)O | 373.5
C-C: CC(=O)N[CH]C(=O)O + methyl radical, [CH3] | 311.3
C-C: C[CH]NC(C)=O + O=[C]O | 361.2
C-O: CC(=O)NC(C)[C]=O + hydroxyl radical, [OH] | 461.8
C-H: [CH2]C(=O)NC(C)C(=O)O + hydrogen atom, [H] | 411.3
N-H: CC(=O)[N]C(C)C(=O)O + hydrogen atom, [H] | 456.5
C-H: C[C](NC(C)=O)C(=O)O + hydrogen atom, [H] | 349.2
C-H: [CH2]C(NC(C)=O)C(=O)O + hydrogen atom, [H] | 432.8
O-H: CC(=O)NC(C)C([O])=O + hydrogen atom, [H] | 465.6